Bonds broken and formed (calculated, isolated molecules, 298.15 K, bond dissociation enthalpies in kJ/mol, ±2 kJ/mol)

NC(=O)C1CCC(Cl)CC1 + ammonia, N → NC1CCC(Cl)CC1 + formamide, NC=O; broken C-C in NC(=O)C1CCC(Cl)CC1 361.6, N-H in ammonia, N 448.6; formed C-N in NC1CCC(Cl)CC1 363.5, C-H in formamide, NC=O 392.6; ΔH 810.2 - 756.1 = 54.1 kJ/mol

CCOCN + chloromethane, CCl → diethyl ether, CCOCC + NCl; broken C-N in CCOCN 367.0, C-Cl in chloromethane, CCl 349.7; formed C-C in diethyl ether, CCOCC 364.6, N-Cl in NCl 256.4; ΔH 716.7 - 621.0 = 95.7 kJ/mol

C=COC(C#N)C=CC(=C)C + hydrogen, [H][H] → hydrogen cyanide, C#N + C=COCC=CC(=C)C; broken C-C in C=COC(C#N)C=CC(=C)C 395.6, H-H in hydrogen, [H][H] 435.4; formed C-H in hydrogen cyanide, C#N 528.3, C-H in C=COCC=CC(=C)C 329.5; ΔH 831.0 - 857.8 = -26.8 kJ/mol

C=CCC=CC[N+](=O)[O-] + hydrogen sulfide, S → C=CS + CC=CC[N+](=O)[O-]; broken C-C in C=CCC=CC[N+](=O)[O-] 359.6, S-H in hydrogen sulfide, S 380.5; formed C-S in C=CS 360.7, C-H in CC=CC[N+](=O)[O-] 367.4; ΔH 740.1 - 728.1 = 12.0 kJ/mol

NC(=O)c1ccnc(C(=O)O)n1 + methane, C → acetamide, CC(N)=O + O=C(O)c1ncccn1; broken C-C in NC(=O)c1ccnc(C(=O)O)n1 417.8, C-H in methane, C 438.0; formed C-C in acetamide, CC(N)=O 366.9, C-H in O=C(O)c1ncccn1 449.4; ΔH 855.8 - 816.3 = 39.5 kJ/mol